Computed acidities (gas phase, 298.15 K, ±0.5 kcal/mol):

NCC(=O)C=CCCl:

ion formed: atom; deprotonation enthalpy (kcal/mol)
N[CH-]C(=O)C=CCCl: C; 351.3
[NH-]CC(=O)C=CCCl: N; 374.2

CSc1ccc(S)[nH]1:

CSc1ccc([S-])[nH]1: S; 333.5
CSc1ccc(S)[n-]1: N; 345.4

CN(C)Cc1cccc(C(=O)O)c1:

CN(C)Cc1cccc(C(=O)[O-])c1: O; 339.9

CC(=O)Nc1cccc(-c2ccc(C#N)cc2)c1:

CC(=O)[N-]c1cccc(-c2ccc(C#N)cc2)c1: N; 340.1
[CH2-]C(=O)Nc1cccc(-c2ccc(C#N)cc2)c1: C; 359.9

CC(=O)c1cccc(OCBr)c1:

[CH2-]C(=O)c1cccc(OCBr)c1: C; 358.8

NC=CC=CBr:

[NH-]C=CC=CBr: N; 354.4